Bond strengths, computed (isolated molecules, 298.15 K, some bonds left out, ±0.6 kcal/mol)

**CS(=O)(=O)c1cnc(C(=O)O)nc1**

| bond | radicals formed | bond dissociation enthalpy (kcal/mol) |
| --- | --- | --- |
| C-S | [CH3] + O=C(O)c1ncc([S](=O)=O)cn1 | 73.3 |
| C-S | C[S](=O)=O + O=C(O)c1nc[c]cn1 | 80.6 |
| C-C | CS(=O)(=O)c1cn[c]nc1 + O=[C]O | 97.6 |
| C-O | CS(=O)(=O)c1cnc([C]=O)nc1 + [OH] | 108.5 |
| C-H | [CH2]S(=O)(=O)c1cnc(C(=O)O)nc1 + [H] | 104.6 |
| C-H | CS(=O)(=O)c1[c]nc(C(=O)O)nc1 + [H] | 108.3 |
| O-H | CS(=O)(=O)c1cnc(C([O])=O)nc1 + [H] | 110.4 |

**CS(=O)(=O)c1ccc(C(F)(F)F)o1**

| bond | radicals formed | bond dissociation enthalpy (kcal/mol) |
| --- | --- | --- |
| C-S | [CH3] + O=[S](=O)c1ccc(C(F)(F)F)o1 | 74.1 |
| C-S | C[S](=O)=O + FC(F)(F)c1cc[c]o1 | 85.2 |
| C-C | CS(=O)(=O)c1cc[c]o1 + F[C](F)F | 114.0 |
| C-F | CS(=O)(=O)c1ccc([C](F)F)o1 + [F] | 117.1 |
| C-H | [CH2]S(=O)(=O)c1ccc(C(F)(F)F)o1 + [H] | 104.4 |
| C-H | CS(=O)(=O)c1[c]cc(C(F)(F)F)o1 + [H] | 122.4 |
| C-H | CS(=O)(=O)c1c[c]c(C(F)(F)F)o1 + [H] | 121.5 |

**OOCC=CC(F)(F)F**

| bond | radicals formed | bond dissociation enthalpy (kcal/mol) |
| --- | --- | --- |
| O-O | [OH] + [O]CC=CC(F)(F)F | 43.7 |
| C-O | [O]O + [CH2]C=CC(F)(F)F | 54.6 |
| C-C | [CH]=CCOO + F[C](F)F | 109.3 |
| C-F | OOCC=C[C](F)F + [F] | 115.4 |
| O-H | [O]OCC=CC(F)(F)F + [H] | 86.6 |
| C-H | OOC[C]=CC(F)(F)F + [H] | 110.7 |
| C-H | OOCC=[C]C(F)(F)F + [H] | 114.1 |